A relaxed molecule: calculated positions (Å); atoms in the order of the SMILES, hydrogens last

| atom | x (Å) | y (Å) | z (Å) |
| --- | --- | --- | --- |
| C1 | 2.323 | -2.261 | -3.937 |
| C2 | 1.047 | -1.502 | -3.716 |
| O3 | 0.001 | -1.810 | -4.236 |
| C4 | 1.110 | -0.292 | -2.783 |
| C5 | 1.059 | -0.724 | -1.354 |
| O6 | 2.193 | -1.249 | -0.905 |
| C7 | -0.055 | -0.624 | -0.580 |
| C8 | -0.039 | -1.095 | 0.784 |
| O9 | 0.971 | -1.600 | 1.294 |
| C10 | -1.286 | -0.912 | 1.619 |
| C11 | -1.350 | 0.513 | 2.116 |
| C12 | -0.400 | 0.975 | 3.028 |
| C13 | -0.424 | 2.287 | 3.477 |
| C14 | -1.407 | 3.147 | 3.006 |
| Cl15 | -1.446 | 4.784 | 3.569 |
| C16 | -2.361 | 2.715 | 2.096 |
| C17 | -2.323 | 1.396 | 1.655 |
| H18 | 2.131 | -3.143 | -4.541 |
| H19 | 2.761 | -2.536 | -2.979 |
| H20 | 3.042 | -1.615 | -4.442 |
| H21 | 0.260 | 0.345 | -3.008 |
| H22 | 2.042 | 0.252 | -2.943 |
| H23 | 2.015 | -1.512 | 0.038 |
| H24 | -0.951 | -0.188 | -0.991 |
| H25 | -1.233 | -1.608 | 2.453 |
| H26 | -2.169 | -1.135 | 1.020 |
| H27 | 0.369 | 0.300 | 3.382 |
| H28 | 0.309 | 2.645 | 4.185 |
| H29 | -3.118 | 3.398 | 1.743 |
| H30 | -3.068 | 1.053 | 0.949 |

Bonds of each atom but hydrogen, with their lengths:
C1: C2 1.501, H18 1.086, H19 1.089, H20 1.091
C2: C1 1.501, O3 1.208, C4 1.529
O3: C2 1.208
C4: C2 1.529, C5 1.494, H21 1.086, H22 1.091
C5: C4 1.494, O6 1.328, C7 1.360
O6: C5 1.328, H23 0.995
C7: C5 1.360, C8 1.443, H24 1.078
C8: C7 1.443, O9 1.239, C10 1.512
O9: C8 1.239
C10: C8 1.512, C11 1.511, H25 1.088, H26 1.090
C11: C10 1.511, C12 1.396, C17 1.392
C12: C11 1.396, C13 1.387, H27 1.083
C13: C12 1.387, C14 1.388, H28 1.080
C14: C13 1.388, Cl15 1.732, C16 1.387
Cl15: C14 1.732
C16: C14 1.387, C17 1.391, H29 1.079
C17: C11 1.392, C16 1.391, H30 1.082

Double bonds: C2=O3, C5=C7, C8=O9
Aromatic bonds: C11:C12, C11:C17, C12:C13, C13:C14, C14:C16, C16:C17

C5=C7 Z: O6 and C8 on the same side

SMILES: CC(=O)C/C(O)=C/C(=O)Cc1ccc(Cl)cc1